Isomers, calculated (gas phase, 298.15 K):

C13H21N3S (±0.03 eV)

isomer: ΔH relative to the lowest isomer listed (eV)
- N[C@@H]1CCC[C@H]1CS[C@H]1CCCc2[nH]cnc21: 0.000
- C1CNc2nc(CCCN3CCCC3)sc2C1: 0.490
- CC[C@@H]1CCN([C@H](N)Nc2ccccc2)CS1: 0.515
- CC(C)(C)[C@@H](N[C@@H]1CCNS1)c1cccnc1: 0.884
- C[C@@H]1Cc2cc(N[C@@H](C)S)ccc2C[C@@H]1NN: 0.955
- C(#C[C@@H]1NC[C@H]2CCN[C@H]2S1)[C@@H]1CCCCN1: 2.674

C4H5NO3 (±0.016 eV)

- COC1=C[C@@H]1[N+](=O)[O-]: 0.000
- O=[N+]([O-])C1=C[C@@H]1CO: 0.288

C7H8ClNO (±0.009 eV)

- NC(=O)[C@H]1C=C[C@@H](Cl)C=C1: 0.000
- NC(=O)[C@H]1C=C[C@H](Cl)C=C1: 0.049

C10H18N2O3 (±0.011 eV)

- O=C(N[C@@H]1CCOCO1)[C@@H]1CCCCN1: 0.000
- O=C(N[C@@H]1CCOCO1)[C@H]1CCCCN1: 0.042

C10H9BN2O3S (±0.03 eV)

- O=C(Nc1cccc(B(O)O)c1)c1cscn1: 0.000
- O=C(Nc1ccccc1B(O)O)c1ccns1: 0.230

C5H3N3S (±0.018 eV)

- c1ncc2scnc2n1: 0.000
- N#Cc1cnc(S)nc1: 0.393
- c1cnc2sncc2n1: 0.404
- c1cnc2snnc2c1: 0.831
- c1cc2snnc2cn1: 0.849
- c1cc2nnsc2cn1: 0.878

C5H3F6NO2 (±0.03 eV)

- O=C1N[C@@H](OC(F)(F)F)[C@@H]1C(F)(F)F: 0.000
- N#C[C@@](O)(COC(F)(F)F)C(F)(F)F: 0.549
- FC(F)(F)O/C=C\C=N\OC(F)(F)F: 1.982

C9H14O (±0.02 eV)

- CC(=O)C[C@@H]1CC=CCC1: 0.000
- C=C[C@@H]1CC[C@H]1CC(C)=O: 1.023
- CC#CCC(=O)CC(C)C: 1.238
- C=C/C=C/OCC(=C)CC: 1.716
- C=C(C)/C(=C/CO)C1CC1: 1.829
- C#C/C=C\[C@@H](O)C(C)(C)C: 1.863
- C=COCC(=C)C1CCC1: 2.090
- C=CCC[C@@H](C=C)[C@@H]1CO1: 2.231